## Geometry and vibrations, computed (isolated molecules, Å, at the energy minimum)

### C#C[C@@]1(N(C)c2cnns2)CC[C@H]([N+](=O)[O-])[C@H](Cl)C1, C11H13ClN4O2S

Harmonic vibrations (cm^-1): 24, 33, 38, 61, 74, 96, 118, 135, 156, 171, 208, 227, 234, 270, 289, 315, 332, 354, 366, 376, 420, 448, 478, 555, 562, 577, 589, 631, 653, 669, 676, 686, 718, 736, 746, 762, 800, 867, 879, 884, 886, 943, 949, 978, 985, 1040, 1075, 1104, 1124, 1136, 1145, 1154, 1171, 1180, 1234, 1253, 1259, 1278, 1290, 1296, 1331, 1335, 1355, 1363, 1380, 1391, 1400, 1416, 1456, 1482, 1488, 1497, 1506, 1511, 1545, 1616, 2152, 3000, 3054, 3072, 3080, 3084, 3104, 3113, 3129, 3136, 3146, 3155, 3247, 3452
Zero-point energy: 151.1 kcal/mol
Entropy at 298.15 K (vibrations below 60 cm^-1 counted as 60): 575.5 J/(mol K)
Rotational constants (GHz): 0.563, 0.212, 0.194

32
C#C[C@@]1(N(C)c2cnns2)CC[C@H]([N+](=O)[O-])[C@H](Cl)C1 C11H13ClN4O2S
H -1.4274 0.0056 -3.3800
H 0.2819 0.7800 2.4562
H 0.1854 0.6054 -3.0164
C -0.1029 0.3283 -0.2752
Cl 0.5399 -1.3152 3.4394
H 1.9184 1.9674 0.7852
O 2.4518 -2.0087 0.7457
H 1.4658 1.2110 -1.4789
C -2.5925 -1.9913 -1.1232
C 2.1261 0.0897 1.7378
C -0.6596 1.6484 0.0925
C 2.2320 0.9641 0.4912
C 1.3730 0.4852 -0.6735
H -1.2253 -0.6989 1.2725
H 1.7150 -0.4819 -1.0398
H -1.9830 -2.8468 -1.3633
H -1.5414 3.6711 0.6231
H 2.6290 0.5536 2.5806
C -0.1967 -0.6344 0.9216
C -2.1494 -0.6962 -1.0924
N -3.9083 -2.1563 -0.8193
C -0.8291 0.5263 -2.6374
N -0.8424 -0.2709 -1.4077
H 3.2766 1.0326 0.1879
C -1.1233 2.7268 0.3723
S -3.4975 0.2784 -0.6633
H 0.1201 -1.6197 0.5876
N 2.9018 -1.1808 1.5246
H -1.2418 1.5308 -2.4917
N -4.5234 -1.0559 -0.5570
C 0.6673 -0.1670 2.0796
O 3.9599 -1.2810 2.1215

### C=C(C)CC(=O)C[C@@H]1CO1, C8H12O2

Harmonic vibrations (cm^-1): 20, 33, 66, 104, 134, 174, 185, 311, 352, 391, 409, 436, 499, 530, 690, 734, 781, 824, 855, 883, 919, 923, 962, 977, 996, 1048, 1071, 1098, 1106, 1157, 1166, 1183, 1220, 1269, 1282, 1299, 1321, 1334, 1420, 1444, 1451, 1469, 1478, 1490, 1501, 1533, 1701, 1768, 3033, 3057, 3061, 3094, 3114, 3122, 3124, 3131, 3140, 3142, 3211, 3231
Zero-point energy: 116.5 kcal/mol
Entropy at 298.15 K (vibrations below 60 cm^-1 counted as 60): 434.8 J/(mol K)
Rotational constants (GHz): 2.145, 0.845, 0.681

22
C=C(C)CC(=O)C[C@@H]1CO1 C8H12O2
H -2.6383 1.7232 -1.0987
C -0.3655 0.4042 1.1750
C 1.0509 0.2759 0.6502
H 2.1770 -0.2979 -1.0596
C 0.7289 -3.0695 -1.0748
H -2.3685 -0.0358 -0.5867
H 0.2749 -2.7759 -2.0130
C -1.1339 1.4007 0.3411
O 1.9918 0.8180 1.1869
H -1.3161 3.4828 -0.1518
H 0.3252 2.9747 0.2811
H 2.0709 -2.3160 0.4829
H -0.3039 0.7420 2.2092
C 1.2807 -2.0348 -0.2048
C -0.7343 2.8363 0.5014
H -0.8493 -0.5711 1.1271
O 0.0191 -2.6436 0.0929
H 0.4106 -0.4214 -1.2818
H 1.1211 -4.0766 -1.0263
C -2.0963 1.0072 -0.4959
C 1.2366 -0.5799 -0.5881
H -0.8819 3.1578 1.5336

### CC(=O)COC(=O)CCO, C6H10O4

Harmonic vibrations (cm^-1): 54, 62, 95, 107, 120, 151, 228, 279, 327, 361, 429, 454, 467, 557, 598, 681, 747, 818, 842, 890, 913, 954, 988, 1070, 1093, 1107, 1121, 1189, 1219, 1237, 1279, 1304, 1366, 1392, 1405, 1412, 1456, 1460, 1474, 1482, 1486, 1516, 1784, 1800, 3028, 3046, 3068, 3080, 3110, 3117, 3125, 3148, 3170, 3738
Zero-point energy: 102.1 kcal/mol
Entropy at 298.15 K (vibrations below 60 cm^-1 counted as 60): 432.0 J/(mol K)
Rotational constants (GHz): 2.241, 0.936, 0.786

20
CC(=O)COC(=O)CCO C6H10O4
O -0.0863 1.4624 1.0593
C 1.8917 -0.8599 1.7619
H -0.4103 0.6826 -2.4835
C 2.1172 0.4962 1.0811
H -2.9770 0.1148 -2.3725
O 1.6187 -1.8908 0.8446
C -1.4643 -0.3050 -0.9086
C -0.5259 0.7813 -1.4049
H 2.8865 0.3962 0.3197
H 2.8035 -1.1418 2.2843
H 0.7462 -1.7391 0.4604
O -1.0669 -1.2204 -0.2247
H 2.4147 1.2300 1.8283
C -2.8991 -0.1590 -1.3207
H -3.3457 0.6472 -0.7372
H -0.9539 1.7578 -1.1783
H 1.0925 -0.7581 2.5012
C 0.8289 0.9493 0.4683
O 0.7646 0.6388 -0.8495
H -3.4352 -1.0824 -1.1292

### FC(F)(F)Oc1ccc(S)o1, C5H3F3O2S

Harmonic vibrations (cm^-1): 7, 74, 124, 162, 197, 215, 309, 360, 405, 450, 512, 560, 606, 624, 664, 708, 776, 784, 858, 911, 955, 970, 1033, 1038, 1147, 1229, 1231, 1259, 1298, 1317, 1422, 1566, 1649, 2672, 3271, 3291
Zero-point energy: 49.5 kcal/mol
Entropy at 298.15 K (vibrations below 60 cm^-1 counted as 60): 413.3 J/(mol K)
Rotational constants (GHz): 3.072, 0.440, 0.414

14
FC(F)(F)Oc1ccc(S)o1 C5H3F3O2S
C -0.5883 1.2324 -1.2147
F 0.4243 -2.1862 2.9969
S 1.6417 1.3901 -2.9488
H 1.4827 0.3028 -3.7162
F -1.3377 -1.7954 1.8265
C -0.1630 -1.3082 2.2141
H -1.2361 1.9204 -1.7271
C 0.2597 -0.2026 0.2203
O 1.1925 -0.0274 -0.7203
F -0.3978 -0.2001 2.9082
C 0.6517 0.8677 -1.6248
H -1.7415 0.5655 0.6135
C -0.8578 0.5292 0.0054
O 0.6696 -1.0883 1.1669

### C[Si](C)(C)[C@@H]1CC[C@@H](c2cccs2)C1=O, C12H18OSSi

Harmonic vibrations (cm^-1): 19, 26, 35, 75, 104, 138, 152, 159, 161, 182, 194, 202, 214, 232, 249, 259, 307, 368, 452, 482, 553, 571, 586, 619, 654, 658, 669, 681, 699, 707, 709, 743, 763, 773, 813, 841, 858, 862, 868, 871, 875, 892, 918, 925, 1006, 1016, 1054, 1063, 1092, 1101, 1141, 1166, 1197, 1215, 1252, 1264, 1288, 1289, 1291, 1297, 1309, 1345, 1354, 1385, 1456, 1459, 1462, 1468, 1472, 1478, 1478, 1502, 1514, 1569, 1767, 3025, 3027, 3029, 3046, 3056, 3058, 3070, 3096, 3105, 3108, 3110, 3110, 3113, 3115, 3127, 3214, 3227, 3254
Zero-point energy: 169.8 kcal/mol
Entropy at 298.15 K (vibrations below 60 cm^-1 counted as 60): 551.6 J/(mol K)
Rotational constants (GHz): 1.146, 0.263, 0.242

33
C[Si](C)(C)[C@@H]1CC[C@@H](c2cccs2)C1=O C12H18OSSi
C -0.3899 1.0755 3.4564
H -0.0749 0.7993 -2.4196
C -0.6201 -0.3505 -0.6756
C 0.5771 -2.1926 -2.6274
C -0.0834 -0.2566 0.7322
H 0.8978 2.0082 -0.5938
H -0.4994 3.0772 0.9218
C 1.3631 0.2409 0.5705
Si -1.2087 0.8522 1.7923
H -0.4502 -2.4502 -2.4195
C 1.5082 -3.0537 -3.2713
O -1.7023 -0.7829 -1.0027
H -1.0391 1.6474 4.1218
H 1.7088 0.8550 1.4011
C 1.3407 1.0241 -0.7496
H -2.7461 -0.9435 2.5142
C -1.4345 2.5184 0.9753
H -3.5423 0.6302 2.5624
H 1.2763 -4.0539 -3.6031
C 2.7352 -2.4767 -3.4221
H 2.3353 1.1736 -1.1666
H -2.1432 3.1193 1.5480
H -0.1543 -1.2446 1.1949
H 3.6211 -2.8965 -3.8671
H -0.1939 0.1132 3.9314
S 2.7652 -0.8899 -2.7810
H -3.2981 -0.1997 1.0156
C 0.4220 0.2021 -1.6543
H 2.0476 -0.6041 0.4819
H -1.8315 2.4170 -0.0362
C -2.8545 0.0066 1.9892
C 1.1114 -0.9762 -2.2985
H 0.5566 1.6112 3.3792

### C[Si](C)(C)[C@@H]1CC[C@H](c2cccs2)C1=O, C12H18OSSi

Harmonic vibrations (cm^-1): 28, 32, 50, 108, 112, 121, 152, 160, 165, 173, 180, 195, 214, 232, 238, 253, 317, 359, 459, 471, 510, 569, 579, 610, 640, 673, 678, 680, 701, 706, 706, 739, 764, 765, 799, 846, 859, 863, 866, 875, 879, 902, 924, 933, 961, 1033, 1047, 1070, 1098, 1107, 1150, 1168, 1186, 1212, 1249, 1277, 1285, 1288, 1289, 1296, 1319, 1344, 1355, 1388, 1454, 1456, 1461, 1466, 1470, 1474, 1477, 1499, 1510, 1566, 1771, 3025, 3025, 3026, 3028, 3041, 3050, 3080, 3100, 3104, 3107, 3109, 3110, 3110, 3115, 3123, 3210, 3224, 3254
Zero-point energy: 169.6 kcal/mol
Entropy at 298.15 K (vibrations below 60 cm^-1 counted as 60): 550.1 J/(mol K)
Rotational constants (GHz): 0.761, 0.358, 0.343

33
C[Si](C)(C)[C@@H]1CC[C@H](c2cccs2)C1=O C12H18OSSi
C -0.8515 0.0733 -1.4645
H -2.4841 2.2352 0.3361
H -2.3644 -0.9867 -0.4640
C 1.9039 1.3194 -1.7004
C 0.1210 -2.1024 -1.6578
C -0.4244 -1.9664 -0.2272
H 1.0252 -2.7076 -1.7167
H -0.9656 -2.8545 0.0929
C 0.3503 1.0791 1.5733
H 0.5469 1.8347 0.8121
C 0.3217 -0.6634 -2.1294
H -2.6642 -1.3615 2.6000
S 2.8916 -0.9101 -0.9561
H 1.1539 0.3420 1.5191
C -2.6462 1.6169 1.2190
C 3.1873 1.6140 -1.1677
H 0.2393 -0.5505 -3.2100
O -1.3155 1.1166 -1.8618
H -0.9369 -1.6574 2.8073
H 4.8132 0.4253 -0.2774
Si -1.3302 0.3050 1.3338
C 3.8359 0.4978 -0.7233
H 0.4066 1.5624 2.5503
H 0.4067 -1.8267 0.4677
H 1.2181 2.0559 -2.0930
H -2.6353 2.2593 2.1008
H -1.7189 -0.3474 3.6881
H 3.6073 2.6066 -1.1141
C -1.3216 -0.7170 -0.2629
H -0.6320 -2.5734 -2.2915
C 1.5976 -0.0143 -1.6566
C -1.6959 -0.8771 2.7344
H -3.6396 1.1731 1.1396